Geometry and vibrations, computed (isolated molecules, Å, at the energy minimum)

CS(=O)(=O)[C@@H]1C[C@H]2CC[C@]2(C(=O)Nc2cccnc2)CS1, C14H18N2O3S2:

Frequencies (harmonic, cm-1): 18, 28, 46, 64, 78, 89, 113, 146, 184, 193, 200, 226, 242, 246, 284, 296, 320, 332, 354, 362, 377, 413, 430, 438, 462, 504, 515, 533, 574, 598, 616, 621, 646, 696, 700, 720, 742, 758, 781, 791, 820, 841, 868, 908, 914, 919, 935, 957, 962, 970, 979, 1002, 1006, 1031, 1035, 1037, 1064, 1103, 1112, 1138, 1151, 1168, 1177, 1179, 1208, 1209, 1215, 1233, 1246, 1257, 1260, 1277, 1284, 1317, 1319, 1344, 1348, 1353, 1363, 1367, 1441, 1454, 1458, 1468, 1482, 1490, 1492, 1510, 1519, 1561, 1631, 1638, 1744, 3047, 3056, 3063, 3064, 3065, 3073, 3088, 3120, 3124, 3130, 3140, 3152, 3168, 3183, 3186, 3206, 3258, 3629
Zero-point energy: 8.509 eV
Entropy at 298.15 K (vibrations below 60 cm^-1 counted as 60): 595.1 J/(mol K)
Rotational constants (GHz): 0.654, 0.135, 0.128

39
C14H18N2O3S2
C 3.0597 3.6262 1.8505
S 2.8972 1.9014 2.1959
O 3.0411 1.7197 3.6127
O 3.7631 1.1846 1.2995
C 1.1767 1.5335 1.7848
C 0.7943 0.1309 2.3028
C 1.3009 -0.8997 1.3214
C 1.0618 -2.4200 1.2646
C 1.2384 -2.2858 -0.2764
C 0.7939 -0.7947 -0.1262
C -0.7303 -0.7636 -0.2474
O -1.4958 -0.8627 0.6930
N -1.1592 -0.6809 -1.5462
C -2.4772 -0.6648 -2.0238
C -3.6125 -0.6262 -1.2179
C -4.8493 -0.6014 -1.8506
C -4.9185 -0.6160 -3.2357
N -3.8333 -0.6516 -4.0157
C -2.6520 -0.6750 -3.4114
C 1.4412 0.3916 -0.8140
S 0.8342 1.8896 0.0362
H 2.8693 3.8051 0.7976
H 4.0897 3.8658 2.1046
H 2.3763 4.1825 2.4859
H 0.6070 2.2911 2.3265
H -0.2872 0.0855 2.3950
H 1.2405 0.0048 3.2903
H 2.3836 -0.7744 1.2402
H 0.0408 -2.6902 1.5211
H 1.7661 -3.0548 1.7954
H 2.2874 -2.3495 -0.5630
H 0.6377 -2.9228 -0.9230
H -0.4483 -0.6797 -2.2570
H -3.5212 -0.6184 -0.1459
H -5.7560 -0.5704 -1.2642
H -5.8726 -0.5984 -3.7445
H -1.7812 -0.7024 -4.0599
H 1.1680 0.5527 -1.8576
H 2.5257 0.3385 -0.7374

O[C@@H](C1CCCCC1)[C@H]1SC[C@H]1Nc1cccnc1, C15H22N2OS:

Frequencies (harmonic, cm-1): 18, 23, 39, 61, 80, 119, 126, 166, 181, 205, 234, 254, 297, 326, 344, 373, 395, 411, 421, 459, 464, 500, 504, 532, 564, 583, 599, 631, 680, 702, 716, 722, 787, 799, 815, 821, 840, 859, 872, 886, 892, 904, 936, 941, 943, 965, 989, 1028, 1031, 1043, 1046, 1056, 1062, 1064, 1106, 1112, 1119, 1135, 1136, 1154, 1159, 1186, 1192, 1218, 1230, 1236, 1264, 1282, 1299, 1300, 1308, 1311, 1318, 1346, 1348, 1357, 1359, 1375, 1386, 1387, 1390, 1392, 1419, 1431, 1456, 1487, 1492, 1493, 1500, 1505, 1512, 1515, 1545, 1625, 1641, 2998, 3015, 3021, 3025, 3029, 3032, 3072, 3074, 3075, 3077, 3080, 3083, 3084, 3100, 3117, 3149, 3175, 3177, 3182, 3206, 3549, 3735
Zero-point energy: 9.695 eV
Entropy at 298.15 K (vibrations below 60 cm^-1 counted as 60): 556.2 J/(mol K)
Rotational constants (GHz): 0.385, 0.332, 0.219

41
C15H22N2OS
O -0.2145 2.0169 1.0448
C -0.6796 0.7454 0.5958
C -1.2907 -0.0526 1.7507
C -0.2926 -0.1880 2.9070
C 0.8789 -1.1024 2.5530
C 0.3957 -2.4770 2.0999
C -0.6065 -2.3678 0.9542
C -1.7662 -1.4507 1.3378
C -1.6122 0.9171 -0.5939
S -2.9387 2.1614 -0.3143
C -1.7748 3.0796 -1.3994
C -1.0348 1.7858 -1.7509
N 0.3944 1.9372 -1.8394
C 1.1772 0.8170 -2.1228
C 2.5384 0.8225 -1.8051
C 3.3060 -0.2876 -2.1048
C 2.7014 -1.3822 -2.7172
N 1.4065 -1.4087 -3.0265
C 0.6679 -0.3362 -2.7304
H -1.0019 2.5045 1.3185
H 0.2137 0.2369 0.2289
H -2.1571 0.5210 2.1015
H 0.0707 0.7949 3.2029
H -0.8230 -0.6108 3.7651
H 1.4795 -0.6477 1.7606
H 1.5374 -1.2022 3.4172
H -0.0883 -2.9784 2.9439
H 1.2419 -3.0986 1.8044
H -0.1026 -1.9903 0.0590
H -0.9901 -3.3557 0.6955
H -2.2861 -1.8879 2.1951
H -2.5004 -1.3995 0.5333
H -2.0003 -0.0441 -0.9206
H -1.1623 3.7719 -0.8270
H -2.2503 3.5938 -2.2289
H -1.4138 1.4070 -2.6988
H 0.7490 2.4466 -1.0413
H 2.9752 1.6907 -1.3285
H 4.3594 -0.3096 -1.8664
H 3.2735 -2.2665 -2.9628
H -0.3801 -0.4061 -2.9900